Bond strengths (computed, gas phase, 298.15 K, from a machine-learned potential, ±2 kJ/mol)

**O=CC=CF**

bond: radicals formed, bond dissociation enthalpy (kJ/mol)
C-H: O=[C]C=CF + [H], 376
C-C: [CH]=O + [CH]=CF, 418
C-H: O=CC=[C]F + [H], 472
C-H: O=C[C]=CF + [H], 485
C-F: [CH]=CC=O + [F], 520

**CC(C)(C)c1cc(Cl)nc(S(C)(=O)=O)n1**

C-S: CC(C)(C)c1cc(Cl)n[c]n1 + C[S](=O)=O, 310
C-S: CC(C)(C)c1cc(Cl)nc([S](=O)=O)n1 + [CH3], 312
C-C: [CH3] + C[C](C)c1cc(Cl)nc(S(C)(=O)=O)n1, 323
C-Cl: CC(C)(C)c1c[c]nc(S(C)(=O)=O)n1 + [Cl], 389
C-C: C[C](C)C + CS(=O)(=O)c1n[c]cc(Cl)n1, 420
C-H: [CH2]C(C)(C)c1cc(Cl)nc(S(C)(=O)=O)n1 + [H], 429
C-H: [CH2]S(=O)(=O)c1nc(Cl)cc(C(C)(C)C)n1 + [H], 440
C-H: CC(C)(C)c1[c]c(Cl)nc(S(C)(=O)=O)n1 + [H], 482